Acidities of Nc1cnc(Br)cn1 (computed, gas phase, 298.15 K, from a machine-learned potential, ±1.9 kJ/mol)

ion formed         atom  deprotonation enthalpy (kJ/mol)
[NH-]c1cnc(Br)cn1  N     1470.7